## Calculated bonds broken and formed (gas phase, 298.15 K, bond dissociation enthalpies in kcal/mol, ±0.6 kcal/mol)

N#Cc1ccc(COCOCS)cc1 + Cl -> SCOCOCc1ccc(Cl)cc1 + C#N; broken C-C in N#Cc1ccc(COCOCS)cc1 133.7, Cl-H in Cl 103.0; formed C-Cl in SCOCOCc1ccc(Cl)cc1 96.4, C-H in C#N 126.3; ΔH 236.7 - 222.7 = 14.0 kcal/mol

Nc1ccc(COCOCC(F)F)cc1 + O -> Nc1ccc(CO)cc1 + OCOCC(F)F; broken C-O in Nc1ccc(COCOCC(F)F)cc1 73.3, O-H in O 118.6; formed C-O in Nc1ccc(CO)cc1 80.8, O-H in OCOCC(F)F 105.0; ΔH 191.9 - 185.8 = 6.1 kcal/mol

O=C(O)CCOCOCO + N -> NCOCOCCC(=O)O + O; broken C-O in O=C(O)CCOCOCO 99.7, N-H in N 107.2; formed C-N in NCOCOCCC(=O)O 89.3, O-H in O 118.6; ΔH 206.9 - 207.9 = -1.0 kcal/mol

O=C(O)CCOCOCOc1ccccc1 + Cl -> O=C(O)CCl + COCOCOc1ccccc1; broken C-C in O=C(O)CCOCOCOc1ccccc1 84.3, Cl-H in Cl 103.0; formed C-Cl in O=C(O)CCl 75.9, C-H in COCOCOc1ccccc1 96.6; ΔH 187.3 - 172.5 = 14.8 kcal/mol